Computed geometry and vibrations (isolated molecules, Å, at the energy minimum):

CCOCCc1n[nH]nc1SC, C7H13N3OS

Vibrational wavenumbers, cm⁻¹: 29, 47, 50, 63, 120, 138, 159, 186, 191, 236, 248, 274, 343, 427, 443, 464, 487, 530, 676, 703, 736, 759, 825, 845, 944, 980, 983, 997, 1001, 1063, 1092, 1132, 1156, 1182, 1184, 1191, 1235, 1246, 1274, 1305, 1342, 1360, 1367, 1386, 1412, 1442, 1451, 1467, 1470, 1490, 1491, 1497, 1508, 1520, 1538, 1548, 2979, 2986, 3015, 3021, 3050, 3057, 3059, 3116, 3130, 3137, 3151, 3160, 3690
Zero-point energy: 129.8 kcal/mol
Entropy at 298.15 K (vibrations below 60 cm^-1 counted as 60): 487.6 J/(mol K)
Rotational constants (GHz): 1.002, 0.634, 0.453

25
CCOCCc1n[nH]nc1SC C7H13N3OS
C 0.2549 -3.0026 1.2284
C 1.1988 -2.4400 0.1944
O 1.1258 -1.0303 0.2555
C 1.9624 -0.3977 -0.6829
C 1.6662 1.0896 -0.6266
C 0.2695 1.4001 -1.0380
N -0.0286 1.7978 -2.2752
N -1.3401 1.9565 -2.2454
N -1.9432 1.6975 -1.0934
C -0.9329 1.3338 -0.3011
S -1.1384 0.8617 1.3656
C -2.6330 1.7977 1.7429
H 0.5431 -2.6702 2.2237
H -0.7596 -2.6607 1.0342
H 0.2722 -4.0913 1.2040
H 0.9225 -2.7786 -0.8110
H 2.2282 -2.7669 0.3834
H 3.0159 -0.5872 -0.4451
H 1.7645 -0.7828 -1.6904
H 1.8303 1.4373 0.3944
H 2.3511 1.6208 -1.2862
H -1.8513 2.2865 -3.0423
H -2.4744 2.8586 1.5703
H -3.4671 1.4468 1.1441
H -2.8368 1.6236 2.7967

CCOCCc1nc(Cl)n[nH]1, C6H10ClN3O

Vibrational wavenumbers, cm⁻¹: 33, 56, 72, 133, 166, 169, 240, 246, 260, 352, 389, 433, 483, 542, 638, 695, 727, 750, 825, 840, 942, 983, 1001, 1059, 1081, 1101, 1146, 1158, 1165, 1192, 1242, 1271, 1289, 1310, 1332, 1371, 1390, 1417, 1436, 1456, 1472, 1496, 1501, 1508, 1522, 1539, 1589, 2994, 3000, 3034, 3039, 3051, 3063, 3127, 3131, 3138, 3644
Zero-point energy: 106.1 kcal/mol
Entropy at 298.15 K (vibrations below 60 cm^-1 counted as 60): 441.6 J/(mol K)
Rotational constants (GHz): 2.588, 0.395, 0.352

21
CCOCCc1nc(Cl)n[nH]1 C6H10ClN3O
C 0.0805 -0.8543 3.0262
C 0.8590 0.0677 2.1216
O 0.0542 0.3739 0.9939
C 0.7224 1.2224 0.0786
C -0.1964 1.4777 -1.0992
C -0.5192 0.2405 -1.8635
N -0.5619 0.1210 -3.1819
C -0.9125 -1.1776 -3.3388
Cl -1.1154 -1.8841 -4.8732
N -1.0876 -1.8743 -2.2343
N -0.8310 -0.9338 -1.2947
H -0.1734 -1.7762 2.5057
H -0.8396 -0.3767 3.3561
H 0.6735 -1.1097 3.9024
H 1.7891 -0.4045 1.7872
H 1.1229 0.9952 2.6402
H 1.6528 0.7498 -0.2558
H 0.9767 2.1691 0.5654
H 0.2724 2.1761 -1.7893
H -1.1179 1.9361 -0.7369
H -0.8485 -1.1383 -0.3099

CCOCN(C(=O)C(=O)OB(O)O)c1nnno1, C6H9BN4O7

Vibrational wavenumbers, cm⁻¹: 22, 28, 36, 44, 62, 72, 85, 122, 137, 143, 162, 212, 232, 248, 274, 293, 349, 373, 394, 428, 454, 474, 502, 506, 630, 652, 661, 674, 700, 730, 769, 791, 818, 825, 852, 865, 925, 1000, 1009, 1024, 1048, 1053, 1087, 1100, 1151, 1164, 1188, 1207, 1258, 1314, 1339, 1348, 1385, 1408, 1432, 1442, 1445, 1482, 1494, 1501, 1508, 1529, 1540, 1616, 1775, 1792, 3019, 3055, 3062, 3084, 3138, 3142, 3160, 3775, 3899
Zero-point energy: 119.4 kcal/mol
Entropy at 298.15 K (vibrations below 60 cm^-1 counted as 60): 573.9 J/(mol K)
Rotational constants (GHz): 0.586, 0.283, 0.232

27
CCOCN(C(=O)C(=O)OB(O)O)c1nnno1 C6H9BN4O7
C 0.0487 0.3824 3.9697
C -0.6365 0.1166 2.6544
O -0.3839 -1.2454 2.3021
C -1.0214 -1.6481 1.1422
N -0.4116 -1.0575 -0.0627
C -1.0609 -0.0313 -0.7388
O -2.0707 0.4832 -0.3321
C -0.5345 0.3164 -2.1311
O -0.5088 -0.5147 -3.0021
O -0.2633 1.6057 -2.2420
B 0.2108 2.1981 -3.4495
O 0.4499 3.5241 -3.4008
O 0.4138 1.5085 -4.5796
C 0.8869 -1.3745 -0.3545
N 1.7461 -0.6258 -0.9844
N 2.8725 -1.4056 -1.0271
N 2.7276 -2.5010 -0.4569
O 1.3639 -2.5391 0.0278
H 1.1172 0.1974 3.8840
H -0.1018 1.4192 4.2647
H -0.3534 -0.2635 4.7471
H -1.7159 0.2749 2.7218
H -0.2486 0.7767 1.8738
H -2.0695 -1.3533 1.1124
H -0.9148 -2.7262 1.0760
H 0.2678 3.9057 -2.5422
H 0.1902 0.5770 -4.4720

CCOCN(C)[C@]12CC[C@@]1(NNC(=O)Nc1cc[nH]n1)[C@@H]2Br, C13H21BrN6O2

Vibrational wavenumbers, cm⁻¹: 10, 19, 24, 36, 40, 55, 66, 79, 89, 98, 112, 140, 164, 174, 203, 208, 230, 244, 268, 284, 309, 334, 341, 352, 368, 412, 438, 450, 462, 527, 562, 588, 613, 620, 638, 652, 672, 710, 721, 752, 768, 781, 786, 803, 804, 831, 875, 902, 906, 943, 945, 963, 975, 981, 987, 994, 1033, 1055, 1074, 1080, 1098, 1110, 1119, 1125, 1142, 1151, 1169, 1174, 1204, 1207, 1214, 1225, 1231, 1250, 1274, 1283, 1304, 1318, 1335, 1339, 1381, 1398, 1402, 1420, 1431, 1435, 1445, 1465, 1483, 1494, 1497, 1498, 1501, 1506, 1512, 1515, 1520, 1527, 1534, 1543, 1630, 1774, 2992, 2999, 3013, 3044, 3054, 3064, 3070, 3090, 3094, 3123, 3126, 3127, 3131, 3156, 3157, 3270, 3312, 3519, 3533, 3612, 3704
Zero-point energy: 222.9 kcal/mol
Entropy at 298.15 K (vibrations below 60 cm^-1 counted as 60): 672.9 J/(mol K)
Rotational constants (GHz): 0.278, 0.140, 0.102

43
CCOCN(C)[C@]12CC[C@@]1(NNC(=O)Nc1cc[nH]n1)[C@@H]2Br C13H21BrN6O2
C -2.0769 -0.7592 4.3282
C -1.7333 0.1925 3.1973
O -0.3470 0.4685 3.0922
C 0.4063 -0.6364 2.6064
N 1.7236 -0.2490 2.2260
C 2.5511 0.2468 3.3169
C 1.8000 0.5457 1.0615
C 1.2266 1.9492 0.7967
C 0.8775 1.5050 -0.6595
C 1.4898 0.1432 -0.3691
N 0.9881 -1.0881 -0.8799
N 1.3753 -1.3033 -2.2197
C 0.5068 -0.8966 -3.2280
O 0.9048 -0.7163 -4.3622
N -0.7864 -0.7806 -2.8179
C -1.8476 -0.4137 -3.6313
C -1.8664 -0.1271 -5.0123
C -3.1857 0.1756 -5.2630
N -3.8464 0.0628 -4.0934
N -3.0455 -0.2991 -3.0695
C 2.9252 0.3602 0.0675
Br 4.0016 -1.2000 0.2302
H -1.6699 -1.7545 4.1580
H -3.1589 -0.8539 4.4145
H -1.6861 -0.3813 5.2714
H -2.1002 -0.2029 2.2423
H -2.2085 1.1577 3.3628
H -0.1045 -1.0602 1.7343
H 0.4898 -1.4007 3.3836
H 3.5820 0.3129 2.9730
H 2.2287 1.2267 3.6802
H 2.5066 -0.4606 4.1434
H 0.3434 2.1494 1.3942
H 1.9396 2.7674 0.8959
H 1.3362 2.0661 -1.4722
H -0.1966 1.4425 -0.8208
H 1.3317 -1.8660 -0.3299
H 2.3411 -1.0984 -2.4435
H -0.9745 -0.9457 -1.8427
H -1.0374 -0.1455 -5.6913
H -3.6885 0.4575 -6.1706
H -4.8215 0.2056 -3.9170
H 3.5058 1.2037 -0.2826

CCOCN(C)[C@H]1C[C@H]1O[C@H](C)S(C)(=O)=O, C10H21NO4S

Vibrational wavenumbers, cm⁻¹: 22, 28, 43, 57, 64, 73, 122, 129, 148, 173, 182, 204, 216, 223, 238, 251, 261, 286, 308, 314, 350, 391, 408, 443, 453, 471, 512, 534, 624, 649, 678, 768, 799, 815, 825, 846, 918, 939, 968, 972, 975, 1033, 1041, 1051, 1063, 1085, 1093, 1115, 1129, 1144, 1145, 1155, 1161, 1177, 1179, 1190, 1194, 1234, 1254, 1299, 1308, 1310, 1338, 1347, 1355, 1364, 1388, 1400, 1409, 1414, 1417, 1447, 1457, 1465, 1467, 1492, 1493, 1493, 1496, 1505, 1508, 1515, 1523, 1535, 2977, 2994, 3009, 3010, 3037, 3046, 3050, 3055, 3067, 3090, 3108, 3130, 3131, 3134, 3135, 3149, 3154, 3172, 3180, 3184, 3247
Zero-point energy: 198.6 kcal/mol
Entropy at 298.15 K (vibrations below 60 cm^-1 counted as 60): 592.9 J/(mol K)
Rotational constants (GHz): 0.719, 0.247, 0.216

37
CCOCN(C)[C@H]1C[C@H]1O[C@H](C)S(C)(=O)=O C10H21NO4S
C 1.6475 1.6643 -4.2181
C 1.1346 1.9590 -2.8301
O 1.6456 0.9817 -1.9464
C 1.1764 1.1765 -0.6206
N 1.6854 0.1818 0.2649
C 3.1370 0.2533 0.3947
C 1.2402 -1.1402 -0.0657
C 1.3392 -2.1851 1.0157
C -0.0019 -1.7125 0.5803
O -0.6943 -0.9613 1.5407
C -1.7313 -0.1699 1.0293
C -1.8360 1.1039 1.8337
S -3.2723 -1.1203 1.0449
C -3.4552 -1.6057 2.7330
O -3.0490 -2.3099 0.2710
O -4.3421 -0.2293 0.6944
H 2.7353 1.6853 -4.2318
H 1.2754 2.4053 -4.9238
H 1.3169 0.6794 -4.5415
H 0.0380 1.9393 -2.8107
H 1.4514 2.9566 -2.5023
H 0.0824 1.1386 -0.6229
H 1.4946 2.1634 -0.2653
H 3.6574 -0.0257 -0.5266
H 3.4568 -0.4109 1.1940
H 3.4190 1.2720 0.6574
H 1.4287 -1.4741 -1.0823
H 1.6562 -3.1849 0.7647
H 1.6501 -1.8118 1.9809
H -0.6303 -2.3628 -0.0124
H -1.6003 0.0338 -0.0380
H -2.6960 1.6892 1.5185
H -1.9226 0.8728 2.8940
H -0.9229 1.6785 1.6899
H -4.3140 -2.2724 2.7481
H -3.6445 -0.7296 3.3454
H -2.5552 -2.1284 3.0425

CCOCN(C)[C@H]1CC[C@H](C(=O)O)CS1, C10H19NO3S

Vibrational wavenumbers, cm⁻¹: 26, 32, 36, 54, 70, 112, 142, 158, 162, 196, 212, 224, 234, 285, 295, 333, 350, 374, 394, 442, 444, 485, 493, 592, 612, 638, 688, 741, 782, 803, 835, 852, 888, 909, 926, 980, 1001, 1043, 1054, 1076, 1081, 1092, 1112, 1127, 1146, 1152, 1166, 1174, 1202, 1220, 1242, 1253, 1259, 1288, 1296, 1306, 1334, 1346, 1356, 1370, 1384, 1396, 1411, 1413, 1420, 1443, 1467, 1473, 1487, 1495, 1502, 1503, 1509, 1514, 1521, 1531, 1810, 2934, 2983, 3010, 3018, 3023, 3031, 3039, 3043, 3051, 3060, 3092, 3094, 3101, 3110, 3121, 3121, 3131, 3152, 3767
Zero-point energy: 183.9 kcal/mol
Entropy at 298.15 K (vibrations below 60 cm^-1 counted as 60): 548.8 J/(mol K)
Rotational constants (GHz): 1.584, 0.202, 0.193

34
CCOCN(C)[C@H]1CC[C@H](C(=O)O)CS1 C10H19NO3S
C 0.7905 4.9684 -0.4930
C 0.9683 4.0093 -1.6541
O 1.4501 2.7409 -1.2370
C 0.4120 1.8774 -0.8417
N 0.9990 0.7696 -0.1370
C 1.4702 1.1637 1.1834
C 0.1847 -0.4123 -0.1807
C 0.8978 -1.6394 0.3628
C 0.1276 -2.9287 0.0974
C -1.2540 -2.9410 0.7651
C -1.9273 -4.2647 0.5048
O -2.8865 -4.4420 -0.2001
O -1.3128 -5.2740 1.1584
C -2.1304 -1.8013 0.2697
S -1.4377 -0.1894 0.6954
H 0.0585 4.5987 0.2234
H 1.7380 5.1074 0.0246
H 0.4477 5.9377 -0.8546
H 1.7120 4.3937 -2.3499
H 0.0305 3.8902 -2.2068
H -0.3120 2.4253 -0.2170
H -0.1199 1.4914 -1.7181
H 0.6470 1.3726 1.8784
H 2.0741 2.0592 1.0682
H 2.0974 0.3848 1.6083
H -0.0726 -0.5892 -1.2287
H 1.8779 -1.6951 -0.1162
H 1.0544 -1.5287 1.4365
H -0.0037 -3.0620 -0.9808
H 0.7074 -3.7775 0.4579
H -1.1144 -2.8506 1.8451
H -1.7914 -6.0794 0.9244
H -2.2635 -1.8720 -0.8106
H -3.1190 -1.8431 0.7225